# Bonds broken and formed, computed (gas phase, 298.15 K, bond dissociation enthalpies in kcal/mol, ±0.5 kcal/mol)

C#Cn1nnc(Br)c1Br + CCl → CBr + C#Cn1nnc(Cl)c1Br; broken Br-C in C#Cn1nnc(Br)c1Br 86.3, C-Cl in CCl 83.6; formed Br-C in CBr 70.2, C-Cl in C#Cn1nnc(Cl)c1Br 101.0; ΔH 169.9 - 171.2 = -1.3 kcal/mol